Geometry and vibrations of C[Si](C)(C)c1cncc([C@@H](CO[C@H]2CCOO2)Cn2ncnn2)c1, C15H23N5O3Si (computed, isolated molecules, Å, at the energy minimum)

Frequencies (harmonic, cm-1): 18, 19, 30, 36, 38, 45, 65, 72, 87, 93, 122, 140, 146, 161, 172, 186, 190, 194, 206, 227, 234, 246, 262, 269, 304, 321, 368, 380, 418, 449, 467, 520, 556, 587, 630, 639, 673, 682, 682, 698, 704, 706, 720, 732, 770, 772, 779, 780, 822, 845, 866, 867, 868, 892, 894, 903, 924, 938, 957, 960, 978, 985, 1014, 1023, 1037, 1040, 1045, 1053, 1062, 1104, 1133, 1143, 1159, 1163, 1176, 1212, 1233, 1236, 1250, 1256, 1266, 1281, 1282, 1286, 1292, 1294, 1316, 1316, 1324, 1347, 1363, 1372, 1384, 1389, 1401, 1417, 1437, 1446, 1457, 1460, 1462, 1469, 1470, 1478, 1480, 1481, 1491, 1494, 1511, 1531, 1609, 1633, 3003, 3022, 3025, 3027, 3041, 3043, 3050, 3080, 3097, 3106, 3107, 3109, 3109, 3113, 3115, 3115, 3130, 3138, 3148, 3149, 3158, 3173, 3293
Zero-point energy: 1000.2 kJ/mol
Entropy at 298.15 K (vibrations below 60 cm^-1 counted as 60): 704.9 J/(mol K)
Rotational constants (GHz): 0.236, 0.227, 0.165

47
C[Si](C)(C)c1cncc([C@@H](CO[C@H]2CCOO2)Cn2ncnn2)c1 C15H23N5O3Si
H -2.010 -0.374 -1.598
H -0.177 -2.178 -4.090
C 0.914 2.530 -2.758
H -0.800 1.987 1.179
H 2.172 -3.180 -0.350
H 1.741 1.559 2.799
C 0.333 -0.488 0.504
H 0.343 3.060 -3.522
N -2.310 0.642 2.578
C 1.437 3.477 -1.679
H 1.686 1.919 -3.218
H 2.420 3.193 -1.316
C -2.082 -1.457 -1.487
C 0.175 2.289 1.558
C 0.419 3.271 -0.562
N -1.268 0.065 3.161
H -0.386 1.660 4.120
O -0.632 2.527 -1.149
C -0.558 -4.118 -1.485
H 0.415 -4.608 -1.545
H -2.743 -1.828 -2.272
N -2.538 -1.566 2.759
C 0.399 -1.802 -3.242
H -1.177 -4.512 -2.293
O 0.063 1.626 -2.064
C -3.084 -0.408 2.340
C -0.071 0.781 3.560
O 1.047 2.594 0.480
H -1.018 -4.402 -0.538
N -1.377 -1.247 3.277
H -4.047 -0.334 1.869
H -2.547 -1.678 -0.524
H 2.992 -0.432 2.571
C 1.157 -0.034 1.529
H -0.074 4.179 -0.205
H -0.566 0.060 0.251
Si -0.404 -2.262 -1.620
H 1.460 4.508 -2.021
C 2.314 -0.761 1.790
C 0.814 1.172 2.367
H 0.466 0.104 4.217
C 0.667 -1.637 -0.212
C 1.854 -2.278 0.162
N 2.673 -1.864 1.132
H 0.035 3.175 2.188
H 0.465 -0.717 -3.329
H 1.408 -2.211 -3.312